## Heats of reaction, computed (isolated molecules, 298.15 K, ±0.7 kcal/mol)

reaction: type, reaction enthalpy (kcal/mol)
C#CCC(=O)N(C)CC=O + CO → C#CCC(=O)N(C)CC(O)OC: addition of methanol to the carbonyl group, -15.4
C#CCC(=O)N(C)CCC + [H][H] → C=CCC(=O)N(C)CCC: hydrogenation of the C#C bond to C=C, -40.6
C#CCC(=O)N(C)CCc1ccccc1 + C → C#CCC(=O)N(C)C + CCc1ccccc1: exchange of groups with methane, 6.7
C#CCC(=O)N(C)CF + ClCl → C#CCC(=O)N(CF)CCl + Cl: chlorination of a saturated carbon, -28.7
C#CCC(=O)N(C)CN(C)C + C → C#CC + CC(=O)N(C)CN(C)C: exchange of groups with methane, 0.3
C#CCC(=O)N(C)COC + C → C#CCC + COCN(C)C=O: exchange of groups with methane, 4.4